Calculated reaction enthalpies from bond strengths (gas phase, 298.15 K, bond dissociation enthalpies in kJ/mol, machine-learned potential, ±2 kJ/mol)

NCNC(=S)NCC(=O)O + ClCl -> NCl + O=C(O)CNC(=S)NCCl; broken N-C in NCNC(=S)NCC(=O)O 339.1, Cl-Cl in ClCl 242.0; formed N-Cl in NCl 256.4, C-Cl in O=C(O)CNC(=S)NCCl 315.5; ΔH 581.1 - 571.9 = 9.2 kJ/mol